Deprotonation enthalpies of Oc1ccc(F)c(C2CC2)c1 (computed, isolated molecules, 298.15 K, from a machine-learned potential, ±0.5 kcal/mol)

| ion formed | atom | deprotonation enthalpy (kcal/mol) |
| --- | --- | --- |
| [O-]c1ccc(F)c(C2CC2)c1 | O | 347.1 |